# Electron affinities of radicals (calculated, isolated molecules, 298.15 K, from a machine-learned potential, ±0.4 kcal/mol)

radical             anion                electron affinity (kcal/mol)
N[CH]C(=O)NC[SiH3]  N[CH-]C(=O)NC[SiH3]  23.1
NCC(=O)[N]C[SiH3]   NCC(=O)[N-]C[SiH3]   65.3